**Conformers, calculated (isolated molecules, atoms numbered as in the SMILES, hydrogens last, ±0.1 kcal/mol)**

C#C[C@H]1CCC(=O)[C@H](N)C1:

conformer: shape, ΔE (kcal/mol)
- 1: C6-C8-N9-H18 58°, 0.00
- 2: C6-C8-N9-H18 138°; hydrogen bond N9-H···O7 2.17 Å, 0.23
- 3: C6-C8-N9-H18 -175°, 2.09
- 4: C6-C8-N9-H18 59°, 3.30
- 5: C6-C8-N9-H18 151°, 4.14

C#C[C@H]1CCC(=O)[C@@H](N)C1:

- 1: C6-C8-N9-H18 64°, 0.00
- 2: C6-C8-N9-H18 68°, 2.37
- 3: C6-C8-N9-H18 -44°, 3.81
- 4: C6-C8-N9-H18 -150°, 3.81
- 5: C6-C8-N9-H18 -56°, 3.97